Isomers of C4H5F2NO2, computed (gas phase, 298.15 K, from a machine-learned potential, ±0.008 eV)

isomer: ΔH relative to the lowest isomer listed (eV)
O=C(CO)/N=C\C(F)F: 0.088
O=C(CO)/N=C/C(F)F: 0.000